Reaction energies, computed (gas phase, 298.15 K, machine-learned potential, ±2 kJ/mol):

reaction	heat of reaction (kJ/mol)	Gibbs energy of reaction (kJ/mol)
CC(C)C(Br)CO + methane (C) = CC(C)C(C)Br + methanol (CO)	26.6	17.8